A relaxed molecule, calculated positions (Å). Atoms in the order of the SMILES, hydrogens last

**CCC/C(CCO)=N\C**

Bonds of each atom but hydrogen, with their lengths:
C1: C2 1.521, H10 1.090, H11 1.090, H12 1.089
C2: C1 1.521, C3 1.532, H13 1.091, H14 1.092
C3: C2 1.532, C4 1.507, H15 1.089, H16 1.093
C4: C3 1.507, C5 1.507, N8 1.277
C5: C4 1.507, C6 1.518, H17 1.094, H18 1.095
C6: C5 1.518, O7 1.412, H19 1.088, H20 1.095
O7: C6 1.412, H21 0.965
N8: C4 1.277, C9 1.457
C9: N8 1.457, H22 1.091, H23 1.091, H24 1.087

C4=N8 E: C5 and C9 on opposite sides

24
CCC/C(CCO)=N\C
C -1.240 -1.789 2.424
C -0.772 -1.339 1.048
C -0.127 0.050 1.090
C 0.345 0.485 -0.274
C 1.740 0.059 -0.652
C 2.078 0.256 -2.119
O 2.053 1.616 -2.496
N -0.340 1.163 -1.111
C -1.687 1.584 -0.748
H -0.403 -1.849 3.119
H -1.964 -1.086 2.836
H -1.712 -2.770 2.381
H -0.055 -2.056 0.646
H -1.614 -1.323 0.353
H -0.837 0.768 1.499
H 0.730 0.022 1.767
H 2.445 0.624 -0.035
H 1.869 -0.994 -0.380
H 3.085 -0.107 -2.315
H 1.383 -0.328 -2.731
H 1.145 1.891 -2.318
H -2.276 0.784 -0.296
H -1.649 2.418 -0.046
H -2.199 1.923 -1.645